**Enthalpies of homolysis, computed (gas phase, 298.15 K, some bonds left out, ±0.5 kcal/mol)**

COc1coc(O)n1:

| bond | radicals formed | enthalpy of homolysis (kcal/mol) |
| --- | --- | --- |
| C-O | [CH3] + [O]c1coc(O)n1 | 56.0 |
| O-H | COc1coc([O])n1 + [H] | 69.3 |
| C-H | [CH2]Oc1coc(O)n1 + [H] | 98.5 |
| C-O | C[O] + Oc1n[c]co1 | 107.7 |
| C-H | COc1[c]oc(O)n1 + [H] | 118.3 |
| C-O | COc1co[c]n1 + [OH] | 121.9 |

CCCC(=O)CCl:

| bond | radicals formed | enthalpy of homolysis (kcal/mol) |
| --- | --- | --- |
| C-Cl | [CH2]C(=O)CCC + [Cl] | 76.3 |
| C-C | CCC[C]=O + [CH2]Cl | 79.7 |
| C-C | [CH2]C + [CH2]C(=O)CCl | 82.9 |
| C-C | [CH2]CC + O=[C]CCl | 84.2 |
| C-H | CCCC(=O)[CH]Cl + [H] | 89.5 |
| C-C | [CH3] + [CH2]CC(=O)CCl | 89.6 |
| C-H | CC[CH]C(=O)CCl + [H] | 91.1 |
| C-H | C[CH]CC(=O)CCl + [H] | 98.9 |
| C-H | [CH2]CCC(=O)CCl + [H] | 101.5 |

O=NCC[SiH3]:

| bond | radicals formed | enthalpy of homolysis (kcal/mol) |
| --- | --- | --- |
| C-N | [N]=O + [CH2]C[SiH3] | 38.5 |
| C-C | [CH2]N=O + [CH2][SiH3] | 58.0 |
| C-H | O=N[CH]C[SiH3] + [H] | 68.5 |
| C-Si | [CH2]CN=O + [SiH3] | 85.2 |
| Si-H | O=NCC[SiH2] + [H] | 92.5 |
| C-H | O=NC[CH][SiH3] + [H] | 97.8 |

CN(C=CN)CCN:

| bond | radicals formed | enthalpy of homolysis (kcal/mol) |
| --- | --- | --- |
| C-N | [CH3] + NC=C[N]CCN | 58.0 |
| C-N | C[N]C=CN + [CH2]CN | 60.1 |
| C-C | [CH2]N(C)C=CN + [CH2]N | 76.3 |
| N-H | CN(C=C[NH])CCN + [H] | 80.9 |
| C-N | [CH2]CN(C)C=CN + [NH2] | 87.1 |
| C-H | [CH2]N(C=CN)CCN + [H] | 91.7 |
| C-H | CN(C=CN)C[CH]N + [H] | 91.8 |
| C-N | C[N]CCN + [CH]=CN | 93.8 |
| C-H | CN([CH]CN)C=CN + [H] | 95.7 |
| N-H | CN(C=CN)CC[NH] + [H] | 100.2 |
| C-N | [CH]=CN(C)CCN + [NH2] | 101.2 |
| C-H | CN([C]=CN)CCN + [H] | 104.7 |
| C-H | CN(C=[C]N)CCN + [H] | 106.8 |

CC1CCCCC1C:

| bond | radicals formed | enthalpy of homolysis (kcal/mol) |
| --- | --- | --- |
| C-C | [CH3] + CC1[CH]CCCC1 | 88.5 |
| C-H | C[C]1CCCCC1C + [H] | 97.6 |
| C-H | CC1C[CH]CCC1C + [H] | 99.0 |
| C-H | CC1[CH]CCCC1C + [H] | 99.1 |
| C-H | [CH2]C1CCCCC1C + [H] | 101.5 |

OB(O)C1CNCOC1:

| bond | radicals formed | enthalpy of homolysis (kcal/mol) |
| --- | --- | --- |
| C-H | OB(O)[C]1CNCOC1 + [H] | 95.9 |
| C-H | OB(O)C1[CH]OCNC1 + [H] | 96.6 |
| N-H | OB(O)C1C[N]COC1 + [H] | 98.9 |
| C-B | O[B]O + [CH]1CNCOC1 | 105.0 |
| O-H | [O]B(O)C1CNCOC1 + [H] | 115.8 |
| B-O | [OH] + O[B]C1CNCOC1 | 150.5 |

COC1C=CC1:

| bond | radicals formed | enthalpy of homolysis (kcal/mol) |
| --- | --- | --- |
| C-O | C[O] + [CH]1C=CC1 | 78.0 |
| C-O | [CH3] + [O]C1C=CC1 | 82.6 |
| C-H | CO[C]1C=CC1 + [H] | 86.4 |
| C-H | COC1[CH]C=C1 + [H] | 91.4 |
| C-H | [CH2]OC1C=CC1 + [H] | 96.2 |
| C-H | COC1C=[C]C1 + [H] | 111.6 |
| C-H | COC1[C]=CC1 + [H] | 111.7 |

COOCCC(=O)O:

| bond | radicals formed | enthalpy of homolysis (kcal/mol) |
| --- | --- | --- |
| O-O | C[O] + [O]CCC(=O)O | 39.1 |
| C-O | [CH3] + [O]OCCC(=O)O | 67.6 |
| C-O | CO[O] + [CH2]CC(=O)O | 68.9 |
| C-C | [CH2]COOC + O=[C]O | 94.1 |
| C-H | COOC[CH]C(=O)O + [H] | 95.9 |
| C-O | COOCC[C]=O + [OH] | 109.7 |
| O-H | COOCCC([O])=O + [H] | 109.7 |